Calculated conformers of O=CCCCCON=O (isolated molecules, atoms numbered as in the SMILES, hydrogens last, ±0.4 kJ/mol)

conformer,shape,ΔE (kJ/mol)
1,O1-C2-C3-C4 -5°; C2-C3-C4-C5 -71°; C3-C4-C5-C6 180°; C4-C5-C6-O7 65°; C5-C6-O7-N8 -109°,0.0
2,O1-C2-C3-C4 5°; C2-C3-C4-C5 71°; C3-C4-C5-C6 -180°; C4-C5-C6-O7 -60°; C5-C6-O7-N8 -96°,0.3
3,O1-C2-C3-C4 -6°; C2-C3-C4-C5 -72°; C3-C4-C5-C6 177°; C4-C5-C6-O7 174°; C5-C6-O7-N8 95°,3.0
4,O1-C2-C3-C4 -14°; C2-C3-C4-C5 -84°; C3-C4-C5-C6 58°; C4-C5-C6-O7 -71°; C5-C6-O7-N8 -91°,3.2
5,O1-C2-C3-C4 0°; C2-C3-C4-C5 -174°; C3-C4-C5-C6 -71°; C4-C5-C6-O7 68°; C5-C6-O7-N8 96°,4.9